**Calculated conformers (gas phase, atoms numbered as in the SMILES, hydrogens last, ±0.4 kJ/mol)**

O=C(/C=C\[C@@H](O)C(F)F)CF:

conformer  shape                                                                                                                       ΔE (kJ/mol)
1          O1-C2-C3-C4 -15°; C3-C4-C5-O6 69°; C4-C5-O6-H15 -72°; C4-C5-C7-F8 -54°; O1-C2-C10-F11 179°; hydrogen bond O6-H···O1 1.94 Å  0.00
2          O1-C2-C3-C4 16°; C3-C4-C5-O6 156°; C4-C5-O6-H15 172°; C4-C5-C7-F8 -172°; O1-C2-C10-F11 -179°                                2.00
3          O1-C2-C3-C4 6°; C3-C4-C5-O6 -36°; C4-C5-O6-H15 49°; C4-C5-C7-F8 -60°; O1-C2-C10-F11 175°; hydrogen bond O6-H···O1 1.73 Å    4.10
4          O1-C2-C3-C4 -13°; C3-C4-C5-O6 67°; C4-C5-O6-H15 -72°; C4-C5-C7-F8 -55°; O1-C2-C10-F11 0°; hydrogen bond O6-H···O1 1.93 Å    5.46

O=C(O[C@@H]1CS[C@@H]2CCNCCC[C@@H]2C1)c1nnc[nH]1:

conformer  shape                                                                                                               ΔE (kJ/mol)
1          O1-C2-O3-C4 2°; C2-O3-C4-C5 -155°; O1-C2-C16-N17 -178°; O3 on C4 equatorial; C8 on C7 axial; C13 on C14 equatorial  0.00
2          O1-C2-O3-C4 0°; C2-O3-C4-C5 -81°; O1-C2-C16-N17 179°; O3 on C4 equatorial; C8 on C7 axial; C13 on C14 equatorial    8.66
3          O1-C2-O3-C4 1°; C2-O3-C4-C5 -157°; O1-C2-C16-N17 -180°; O3 on C4 equatorial; C8 on C7 axial; C13 on C14 equatorial  9.19
4          O1-C2-O3-C4 0°; C2-O3-C4-C5 -156°; O1-C2-C16-N17 179°; O3 on C4 equatorial; C8 on C7 axial; C13 on C14 equatorial   13.56
5          O1-C2-O3-C4 -1°; C2-O3-C4-C5 64°; O1-C2-C16-N17 0°; O3 on C4 equatorial; C8 on C7 axial; C13 on C14 equatorial      15.92

O=C(O[C@@H]1CS[C@@H]2CCNCCC[C@H]2C1)c1nnc[nH]1:

conformer  shape                                                                                                                  ΔE (kJ/mol)
1          O1-C2-O3-C4 0°; C2-O3-C4-C5 -76°; O1-C2-C16-N17 -179°; O3 on C4 axial; C8 on C7 equatorial; C13 on C14 equatorial      0.00
2          O1-C2-O3-C4 -5°; C2-O3-C4-C5 -79°; O1-C2-C16-N17 -11°; O3 on C4 axial; C8 on C7 equatorial; C13 on C14 equatorial      6.67
3          O1-C2-O3-C4 -1°; C2-O3-C4-C5 -156°; O1-C2-C16-N17 178°                                                                 18.91
4          O1-C2-O3-C4 1°; C2-O3-C4-C5 -160°; O1-C2-C16-N17 -178°                                                                 19.20
5          O1-C2-O3-C4 -172°; C2-O3-C4-C5 -159°; O1-C2-C16-N17 -178°; O3 on C4 axial; C8 on C7 equatorial; C13 on C14 equatorial  22.92

C/N=C(/Cc1ccccc1)CS(C)(=O)=O:

conformer  shape                                                                        ΔE (kJ/mol)
1          N2-C3-C4-C5 122°; C3-C4-C5-C6 -73°; N2-C3-C11-S12 101°; C3-C11-S12-C13 -59°  0.00
2          N2-C3-C4-C5 117°; C3-C4-C5-C6 -72°; N2-C3-C11-S12 108°; C3-C11-S12-C13 -59°  1.53
3          N2-C3-C4-C5 123°; C3-C4-C5-C6 108°; N2-C3-C11-S12 99°; C3-C11-S12-C13 179°   1.80

C/N=C(\Cc1ccccc1)CS(C)(=O)=O:

conformer  shape                                                                         ΔE (kJ/mol)
1          N2-C3-C4-C5 -123°; C3-C4-C5-C6 -113°; N2-C3-C11-S12 -93°; C3-C11-S12-C13 71°  0.00
2          N2-C3-C4-C5 128°; C3-C4-C5-C6 109°; N2-C3-C11-S12 96°; C3-C11-S12-C13 -69°    0.05
3          N2-C3-C4-C5 -66°; C3-C4-C5-C6 -31°; N2-C3-C11-S12 -98°; C3-C11-S12-C13 70°    5.76
4          N2-C3-C4-C5 48°; C3-C4-C5-C6 -126°; N2-C3-C11-S12 -97°; C3-C11-S12-C13 64°    6.43
5          N2-C3-C4-C5 119°; C3-C4-C5-C6 -66°; N2-C3-C11-S12 112°; C3-C11-S12-C13 -169°  9.21

CO[C@@H]1CCNC1:

conformer  shape              ΔE (kJ/mol)
1          C1-O2-C3-C4 -77°   0.00
2          C1-O2-C3-C4 -81°   3.41
3          C1-O2-C3-C4 -168°  6.23
4          C1-O2-C3-C4 67°    10.71
5          C1-O2-C3-C4 67°    13.45